Heats of reaction (calculated, gas phase, 298.15 K, machine-learned potential, ±0.03 eV):

{"reaction": "CSC1CC(F)CO1 + chlorine (ClCl) = FC1COC(SCCl)C1 + hydrogen chloride (Cl)", "type": "chlorination of a saturated carbon", "reaction_enthalpy_ev": -1.186, "delta_g_ev": -1.152}
{"reaction": "CSC1CC(F)CO1 + hydrogen peroxide (OO) = CS(=O)C1CC(F)CO1 + water (O)", "type": "oxidation of the sulfur atom with hydrogen peroxide", "reaction_enthalpy_ev": -2.227, "delta_g_ev": -2.154}